Computed reaction enthalpies from bond strengths (gas phase, 298.15 K, bond dissociation enthalpies in kcal/mol, machine-learned potential, ±0.5 kcal/mol)

COC(=O)c1cc2cccc(NC(C)=O)c2[nH]1 + O -> CC(=O)O + COC(=O)c1cc2cccc(N)c2[nH]1
Broken: C-N in COC(=O)c1cc2cccc(NC(C)=O)c2[nH]1 79.2, O-H in O 118.6
Formed: C-O in CC(=O)O 109.3, N-H in COC(=O)c1cc2cccc(N)c2[nH]1 85.0
ΔH = 197.8 - 194.3 = 3.5 kcal/mol

OC1C=CCC1 + [H][H] -> O + C1=CCCC1
Broken: O-C in OC1C=CCC1 80.4, H-H in [H][H] 104.1
Formed: O-H in O 118.6, C-H in C1=CCCC1 84.2
ΔH = 184.5 - 202.8 = -18.3 kcal/mol

Cc1ccc(C2CCC2)cc1 + Cl -> ClCc1ccc(C2CCC2)cc1 + [H][H]
Broken: C-H in Cc1ccc(C2CCC2)cc1 89.1, Cl-H in Cl 103.0
Formed: C-Cl in ClCc1ccc(C2CCC2)cc1 71.4, H-H in [H][H] 104.1
ΔH = 192.1 - 175.5 = 16.6 kcal/mol

O=C(C=CCCl)CF + Cl -> O=C(C=CC(Cl)Cl)CF + [H][H]
Broken: C-H in O=C(C=CCCl)CF 80.0, Cl-H in Cl 103.0
Formed: C-Cl in O=C(C=CC(Cl)Cl)CF 60.3, H-H in [H][H] 104.1
ΔH = 183.0 - 164.4 = 18.6 kcal/mol